Calculated positions (Å), relaxed molecules. Atoms in the order of the SMILES, hydrogens last

## C=NC(=O)Cc1ccc(F)cc1

atom,x (Å),y (Å),z (Å)
C1,2.267,0.149,1.572
N2,2.425,-0.805,0.751
C3,2.193,-0.554,-0.614
O4,2.956,0.086,-1.296
C5,0.924,-1.191,-1.142
C6,-0.273,-0.440,-0.613
C7,-1.090,-0.988,0.372
C8,-2.170,-0.277,0.884
C9,-2.412,0.993,0.397
F10,-3.453,1.688,0.885
C11,-1.620,1.574,-0.578
C12,-0.548,0.847,-1.079
H13,2.464,-0.026,2.624
H14,1.943,1.143,1.267
H15,0.967,-1.147,-2.228
H16,0.886,-2.231,-0.822
H17,-0.883,-1.982,0.744
H18,-2.815,-0.693,1.645
H19,-1.848,2.568,-0.931
H20,0.086,1.285,-1.839

## CC(=O)[C@H](Cc1ccco1)N=O

atom,x (Å),y (Å),z (Å)
C1,0.583,-1.256,2.572
C2,0.796,-0.144,1.589
O3,1.880,0.183,1.172
C4,-0.466,0.607,1.136
C5,-0.278,1.375,-0.156
C6,-0.184,0.450,-1.312
C7,0.840,0.025,-2.093
C8,0.280,-0.902,-3.030
C9,-1.041,-0.974,-2.743
O10,-1.347,-0.158,-1.695
N11,-0.837,1.456,2.326
O12,-0.797,2.639,2.108
H13,1.537,-1.613,2.946
H14,-0.043,-0.903,3.391
H15,0.050,-2.069,2.079
H16,-1.285,-0.114,1.074
H17,-1.117,2.058,-0.288
H18,0.631,1.968,-0.098
H19,1.868,0.331,-1.998
H20,0.791,-1.437,-3.810
H21,-1.861,-1.520,-3.167